Electron affinities of radicals (computed, gas phase, 298.15 K, from a machine-learned potential, ±1.9 kJ/mol)

| radical | anion | electron affinity (kJ/mol) |
| --- | --- | --- |
| [NH]C(=O)C=CCCO | [NH-]C(=O)C=CCCO | 310.1 |